Conformers, calculated (gas phase, atoms numbered as in the SMILES, hydrogens last, ±0.1 kcal/mol)

**CS(=O)(=O)c1ccccc1/C=C\[C@]12CCCC[C@H]1CC2**

| conformer | shape | relative energy (kcal/mol) |
| --- | --- | --- |
| 1 | C1-S2-C5-C6 110°; C9-C10-C11-C12 65°; C11-C12-C13-C14 -106°; C12 on C13 axial; C20 on C13 axial; C19 on C18 axial | 0.00 |
| 2 | C1-S2-C5-C6 -112°; C9-C10-C11-C12 54°; C11-C12-C13-C14 -108° | 0.52 |
| 3 | C1-S2-C5-C6 -118°; C9-C10-C11-C12 -98°; C11-C12-C13-C14 -129°; C12 on C13 axial; C20 on C13 axial; C19 on C18 axial | 0.77 |
| 4 | C1-S2-C5-C6 -114°; C9-C10-C11-C12 61°; C11-C12-C13-C14 145°; C12 on C13 axial; C20 on C13 axial; C19 on C18 axial | 0.85 |
| 5 | C1-S2-C5-C6 -107°; C9-C10-C11-C12 -62°; C11-C12-C13-C14 -56°; C12 on C13 axial; C20 on C13 axial; C19 on C18 axial | 0.85 |

**CS(=O)(=O)c1ccccc1/C=N\O**

| conformer | shape | relative energy (kcal/mol) |
| --- | --- | --- |
| 1 | C1-S2-C5-C6 111°; C9-C10-C11-N12 -54°; C11-N12-O13-H22 -178° | 0.00 |
| 2 | C1-S2-C5-C6 -99°; C9-C10-C11-N12 -37°; C11-N12-O13-H22 -175° | 2.27 |
| 3 | C1-S2-C5-C6 6°; C9-C10-C11-N12 -37°; C11-N12-O13-H22 -176° | 4.33 |

**CS(=O)(=O)c1ccccc1CCO**

| conformer | shape | relative energy (kcal/mol) |
| --- | --- | --- |
| 1 | C1-S2-C5-C6 75°; C9-C10-C11-C12 -92°; C10-C11-C12-O13 -65°; C11-C12-O13-H25 -47°; hydrogen bond O13-H···O4 2.04 Å | 0.00 |
| 2 | C1-S2-C5-C6 -103°; C9-C10-C11-C12 -85°; C10-C11-C12-O13 68°; C11-C12-O13-H25 -168° | 1.28 |

**CS(=O)(=O)c1ccccc1NC(=O)[C@H]1CCOC1**

| conformer | shape | relative energy (kcal/mol) |
| --- | --- | --- |
| 1 | C1-S2-C5-C6 104°; C9-C10-N11-C12 -13°; C10-N11-C12-O13 2°; N11-C12-C14-C15 -40°; hydrogen bond N11-H···O3 1.94 Å | 0.00 |
| 2 | C1-S2-C5-C6 101°; C9-C10-N11-C12 -15°; C10-N11-C12-O13 -4°; N11-C12-C14-C15 155°; hydrogen bond N11-H···O4 1.91 Å | 1.73 |